Computed tautomeric equilibria (isolated molecules, 298.15 K, ±1.9 kJ/mol):

tautomer A: tautomer B; ΔH (A to B) (kJ/mol); ΔG (A to B) (kJ/mol)
CCC1C=C(O)N(C)C1: CCC1CC(=O)N(C)C1; -118; -120
CCC1C=C(O)N(C2CC2)C1: CCC1CC(=O)N(C2CC2)C1; -110; -111
CCC1C=C(O)N(CC)C1: CCC1CC(=O)N(CC)C1; -118; -120
CCC1C=C(O)N(CO)C1: CCC1CC(=O)N(CO)C1; -116; -119
CCC1C=C(O)N(Cl)C1: CCC1CC(=O)N(Cl)C1; -91; -91
CCC1C=C(O)N(F)C1: CCC1CC(=O)N(F)C1; -66; -66
C=C(O)NN1CC(CC)C=C1O: CCC1CC(=O)N(NC(C)=O)C1; -190; -194
C=C(O)NN1CC(CC)CC1=O: CCC1CC(=O)N(NC(C)=O)C1; -96; -101
CCC1C=C(O)N(N=C(C)O)C1: CCC1CC(=O)N(NC(C)=O)C1; -124; -127
CCC1CC(=O)N(N=C(C)O)C1: CCC1CC(=O)N(NC(C)=O)C1; -13; -18
CCC1C=C(O)N(O)C1: CCC1CC(=O)N(O)C1; -93; -93
CCC1C=C(O)N(OC)C1: CCC1CC(=O)N(OC)C1; -84; -85
CCC1C=C(O)N([N+](=O)[O-])C1: CCC1CC(=O)N([N+](=O)[O-])C1; -62; -64
CCC1C=C(O)N(c2ccccc2)C1: CCC1CC(=O)N(c2ccccc2)C1; -120; -119
CCC1C=C(O)NC1: CCC1CNC(=O)C1; -112; -112
CCC1CN=C(O)C1: CCC1CNC(=O)C1; -49; -49